## Computed vibrations of CN(C)[C@H]1[C@H]([C@H](O)c2ncon2)CNC[C@@H]1C(C)(C)C, C14H26N4O2 (gas phase, harmonic)

Vibrational wavenumbers, cm⁻¹: 36, 50, 53, 76, 90, 127, 136, 148, 166, 176, 187, 211, 229, 230, 246, 258, 277, 282, 290, 301, 303, 320, 343, 358, 365, 402, 402, 441, 466, 477, 500, 512, 565, 591, 622, 662, 717, 779, 795, 831, 848, 878, 914, 920, 930, 942, 947, 948, 952, 965, 980, 1013, 1026, 1040, 1046, 1072, 1073, 1084, 1099, 1114, 1128, 1141, 1146, 1151, 1178, 1181, 1194, 1215, 1248, 1254, 1266, 1277, 1295, 1303, 1321, 1330, 1334, 1342, 1343, 1362, 1373, 1387, 1389, 1392, 1398, 1408, 1417, 1423, 1437, 1453, 1475, 1481, 1485, 1487, 1493, 1497, 1500, 1501, 1506, 1510, 1516, 1521, 1528, 1532, 1535, 1602, 2942, 2960, 2975, 3020, 3021, 3024, 3024, 3029, 3035, 3037, 3040, 3052, 3055, 3083, 3085, 3092, 3098, 3112, 3113, 3121, 3123, 3126, 3153, 3276, 3502, 3806
Zero-point energy: 254.4 kcal/mol
Entropy at 298.15 K (vibrations below 60 cm^-1 counted as 60): 610.4 J/(mol K)
Rotational constants (GHz): 0.681, 0.203, 0.182